Conformers (calculated, gas phase, atoms numbered as in the SMILES, hydrogens last, machine-learned potential, ±0.1 kcal/mol)

COC(=O)[C@@H]1CCCSCC1

conformer: shape | energy above the lowest (kcal/mol)
1: C1-O2-C3-O4 1°; O2-C3-C5-C6 -165° | 0.00
2: C1-O2-C3-O4 0°; O2-C3-C5-C6 51° | 1.05
3: C1-O2-C3-O4 -1°; O2-C3-C5-C6 -57° | 1.12
4: C1-O2-C3-O4 -2°; O2-C3-C5-C6 -78° | 1.57
5: C1-O2-C3-O4 -1°; O2-C3-C5-C6 -86° | 2.02

CO[C@@H]1CSCC[C@@H]1C#C[C@@]12CCCC[C@@H]1CC2

1: C1-O2-C3-C4 -65°; O2 on C3 axial; C9 on C8 equatorial; C10 on C11 axial; C18 on C11 axial; C17 on C16 axial | 0.00
2: C1-O2-C3-C4 -129°; O2 on C3 axial; C9 on C8 equatorial; C10 on C11 axial; C18 on C11 axial; C17 on C16 axial | 0.52
3: C1-O2-C3-C4 -175° | 1.29
4: C1-O2-C3-C4 -77° | 1.63
5: C1-O2-C3-C4 -65° | 2.00

CO[C@@H]1CSCC[C@H]1C#C[C@@]12CCCC[C@@H]1CC2

conformer: shape; energy above the lowest (kcal/mol)
1: C1-O2-C3-C4 -90°; 0.00
2: C1-O2-C3-C4 75°; 1.70
3: C1-O2-C3-C4 -93°; 2.30
4: C1-O2-C3-C4 -168°; 3.77
5: C1-O2-C3-C4 -172°; 5.24

O[C@@H](CS)[C@@H](O)c1ccncc1

conformer: shape | energy above the lowest (kcal/mol)
1: H13-O1-C2-C3 51°; O1-C2-C3-S4 -56°; C2-C3-S4-H17 -69°; O1-C2-C5-O6 56°; C2-C5-O6-H19 -45°; hydrogen bond O6-H···O1 2.15 Å | 0.00
2: H13-O1-C2-C3 -43°; O1-C2-C3-S4 52°; C2-C3-S4-H17 73°; O1-C2-C5-O6 50°; C2-C5-O6-H19 -39°; hydrogen bond O6-H···O1 2.12 Å | 0.28
3: H13-O1-C2-C3 66°; O1-C2-C3-S4 -57°; C2-C3-S4-H17 85°; O1-C2-C5-O6 56°; C2-C5-O6-H19 -45°; hydrogen bond O6-H···O1 2.15 Å | 0.74
4: H13-O1-C2-C3 -104°; O1-C2-C3-S4 65°; C2-C3-S4-H17 -65°; O1-C2-C5-O6 -41°; C2-C5-O6-H19 -64°; hydrogen bond O1-H···O6 2.07 Å | 1.39
5: H13-O1-C2-C3 170°; O1-C2-C3-S4 -175°; C2-C3-S4-H17 -82°; O1-C2-C5-O6 -57°; C2-C5-O6-H19 40°; hydrogen bond O6-H···O1 2.24 Å | 1.48

O[C@H](CS)[C@@H](O)c1ccncc1

1: H13-O1-C2-C3 -42°; O1-C2-C3-S4 53°; C2-C3-S4-H17 66°; O1-C2-C5-O6 58°; C2-C5-O6-H19 -49°; hydrogen bond O6-H···O1 2.21 Å | 0.00
2: H13-O1-C2-C3 102°; O1-C2-C3-S4 -64°; C2-C3-S4-H17 65°; O1-C2-C5-O6 47°; C2-C5-O6-H19 56°; hydrogen bond O1-H···O6 2.13 Å | 1.62
3: H13-O1-C2-C3 24°; O1-C2-C3-S4 -44°; C2-C3-S4-H17 -63°; O1-C2-C5-O6 57°; C2-C5-O6-H19 -57° | 1.98
4: H13-O1-C2-C3 -50°; O1-C2-C3-S4 58°; C2-C3-S4-H17 66°; O1-C2-C5-O6 -55°; C2-C5-O6-H19 40°; hydrogen bond O6-H···O1 2.15 Å | 2.42
5: H13-O1-C2-C3 47°; O1-C2-C3-S4 -58°; C2-C3-S4-H17 -76°; O1-C2-C5-O6 173°; C2-C5-O6-H19 171° | 2.50

NC(=O)c1cc(F)no1

1: H10-N1-C2-O3 -180°; N1-C2-C4-C5 -180° | 0.00
2: H10-N1-C2-O3 179°; N1-C2-C4-C5 1° | 4.69